Conformers (calculated, isolated molecules, atoms numbered as in the SMILES, hydrogens last, from a machine-learned potential, ±0.4 kJ/mol)

COC(=O)c1cc(NC(C)=O)cc(OC(C)=O)c1:

conformer: shape | ΔE (kJ/mol)
1: C1-O2-C3-O4 -1°; O2-C3-C5-C6 179°; C6-C7-N8-C9 -178°; C7-N8-C9-C10 -179°; C12-C13-O14-C15 105° | 0.0
2: C1-O2-C3-O4 0°; O2-C3-C5-C6 3°; C6-C7-N8-C9 -179°; C7-N8-C9-C10 177°; C12-C13-O14-C15 -103° | 1.8
3: C1-O2-C3-O4 0°; O2-C3-C5-C6 1°; C6-C7-N8-C9 1°; C7-N8-C9-C10 -176°; C12-C13-O14-C15 -54° | 2.9
4: C1-O2-C3-O4 0°; O2-C3-C5-C6 -180°; C6-C7-N8-C9 5°; C7-N8-C9-C10 178°; C12-C13-O14-C15 -53° | 5.8
5: C1-O2-C3-O4 0°; O2-C3-C5-C6 -179°; C6-C7-N8-C9 2°; C7-N8-C9-C10 176°; C12-C13-O14-C15 118° | 7.6

COC(=O)c1cc(NC(C)=O)cc(S(C)(=O)=O)c1:

1: C1-O2-C3-O4 0°; O2-C3-C5-C6 -179°; C6-C7-N8-C9 159°; C7-N8-C9-C10 -179°; C12-C13-S14-C15 75° | 0.0
2: C1-O2-C3-O4 0°; O2-C3-C5-C6 180°; C6-C7-N8-C9 -163°; C7-N8-C9-C10 179°; C12-C13-S14-C15 -75° | 0.2
3: C1-O2-C3-O4 1°; O2-C3-C5-C6 5°; C6-C7-N8-C9 2°; C7-N8-C9-C10 -177°; C12-C13-S14-C15 105° | 1.8
4: C1-O2-C3-O4 0°; O2-C3-C5-C6 -179°; C6-C7-N8-C9 -1°; C7-N8-C9-C10 177°; C12-C13-S14-C15 -98° | 3.4
5: C1-O2-C3-O4 0°; O2-C3-C5-C6 2°; C6-C7-N8-C9 157°; C7-N8-C9-C10 -174°; C12-C13-S14-C15 77° | 3.9

COC(=O)c1cc(S)cc(C(=O)O)c1:

1: C1-O2-C3-O4 0°; O2-C3-C5-C6 -180°; C6-C7-S8-H19 0°; C9-C10-C11-O12 0°; C10-C11-O13-H21 180° | 0.0
2: C1-O2-C3-O4 0°; O2-C3-C5-C6 180°; C6-C7-S8-H19 -1°; C9-C10-C11-O12 180°; C10-C11-O13-H21 180° | 0.2
3: C1-O2-C3-O4 0°; O2-C3-C5-C6 0°; C6-C7-S8-H19 179°; C9-C10-C11-O12 1°; C10-C11-O13-H21 180° | 0.5
4: C1-O2-C3-O4 0°; O2-C3-C5-C6 180°; C6-C7-S8-H19 180°; C9-C10-C11-O12 180°; C10-C11-O13-H21 180° | 0.9
5: C1-O2-C3-O4 0°; O2-C3-C5-C6 0°; C6-C7-S8-H19 180°; C9-C10-C11-O12 -180°; C10-C11-O13-H21 -180° | 2.5

COC(=O)c1cc(SC)cc(-c2ccccc2)c1:

1: C1-O2-C3-O4 -1°; O2-C3-C5-C6 180°; C6-C7-S8-C9 -2°; C10-C11-C12-C13 -142° | 0.0
2: C1-O2-C3-O4 0°; O2-C3-C5-C6 1°; C6-C7-S8-C9 1°; C10-C11-C12-C13 143° | 1.1
3: C1-O2-C3-O4 0°; O2-C3-C5-C6 -1°; C6-C7-S8-C9 56°; C10-C11-C12-C13 143° | 5.6
4: C1-O2-C3-O4 0°; O2-C3-C5-C6 0°; C6-C7-S8-C9 113°; C10-C11-C12-C13 38° | 6.5

COC(=O)c1cc([N+](=O)[O-])cc(C(F)(F)F)c1:

1: C1-O2-C3-O4 0°; O2-C3-C5-C6 1°; C6-C7-N8-O9 180°; C11-C12-C13-F14 -21° | 0.0
2: C1-O2-C3-O4 0°; O2-C3-C5-C6 0°; C6-C7-N8-O9 -1°; C11-C12-C13-F14 89° | 0.0
3: C1-O2-C3-O4 0°; O2-C3-C5-C6 0°; C6-C7-N8-O9 1°; C11-C12-C13-F14 76° | 0.1
4: C1-O2-C3-O4 0°; O2-C3-C5-C6 -179°; C6-C7-N8-O9 -1°; C11-C12-C13-F14 89° | 0.8
5: C1-O2-C3-O4 0°; O2-C3-C5-C6 178°; C6-C7-N8-O9 179°; C11-C12-C13-F14 75° | 1.0

COc1cc(C#N)cc(C(C)C)c1:

1: C1-O2-C3-C4 -1°; C8-C9-C10-C11 -63° | 0.0
2: C1-O2-C3-C4 0°; C8-C9-C10-C11 118° | 0.4
3: C1-O2-C3-C4 -180°; C8-C9-C10-C11 118° | 1.5
4: C1-O2-C3-C4 180°; C8-C9-C10-C11 62° | 2.2